**Electron affinities of radicals (computed, gas phase, 298.15 K, machine-learned potential, ±0.02 eV)**

radical	anion	electron affinity (eV)
[O]Nc1ncns1	[O-]Nc1ncns1	2.012
O=C(O)[CH]C1CCC(CCl)C1	O=C(O)[CH-]C1CCC(CCl)C1	2.019
[CH2]S(=O)(=O)c1c[nH]c2cc(C=C)ccc12	C=Cc1ccc2c(S([CH2-])(=O)=O)c[nH]c2c1	2.272
[CH2]C(=O)OC(O)C=CC(=O)Oc1ccccc1	[CH2-]C(=O)OC(O)C=CC(=O)Oc1ccccc1	2.430
O[N]c1ncns1	O[N-]c1ncns1	2.505
COC(=O)[CH]C=NCN(C)C	COC(=O)[CH-]C=NCN(C)C	2.518
N#Cc1ccc(C2CN=N[N]2)cc1	N#Cc1ccc(C2CN=N[N-]2)cc1	2.705
C=Cc1ccc2c(c1)[N]C=C2S(C)(=O)=O	C=Cc1ccc2c(S(C)(=O)=O)c[n-]c2c1	3.419
[O]C(=O)CC1CCC(CCl)C1	O=C([O-])CC1CCC(CCl)C1	3.563